Bonds broken and formed (calculated, gas phase, 298.15 K, bond dissociation enthalpies in kJ/mol, machine-learned potential, ±2 kJ/mol):

CCC#CCC=O + ammonia (N) -> formamide (NC=O) + CC#CCC: ΔH -50 kJ/mol
  broken: C-C in CCC#CCC=O 297, N-H in ammonia (N) 449
  formed: C-N in formamide (NC=O) 416, C-H in CC#CCC 380

CCC#CC[N+](=O)[O-] + chloromethane (CCl) -> methane (C) + O=[N+]([O-])CC#CCCCl: ΔH -14 kJ/mol
  broken: H-C in CCC#CC[N+](=O)[O-] 429, C-Cl in chloromethane (CCl) 350
  formed: H-C in methane (C) 438, C-Cl in O=[N+]([O-])CC#CCCCl 355

CCCC#CCC(=O)O + hydrogen ([H][H]) -> water (O) + CCCC#CCC=O: ΔH 20 kJ/mol
  broken: O-C in CCCC#CCC(=O)O 456, H-H in hydrogen ([H][H]) 435
  formed: O-H in water (O) 496, C-H in CCCC#CCC=O 375

CCCC#CCC(C)=O + chlorine (ClCl) -> chloroethane (CCCl) + CC(=O)CC#CCCl: ΔH -78 kJ/mol
  broken: C-C in CCCC#CCC(C)=O 327, Cl-Cl in chlorine (ClCl) 242
  formed: C-Cl in chloroethane (CCCl) 354, C-Cl in CC(=O)CC#CCCl 293

CCCC#CCC(F)(F)F + chlorine (ClCl) -> hydrogen chloride (Cl) + FC(F)(F)CC#CCCCCl: ΔH -120 kJ/mol
  broken: H-C in CCCC#CCC(F)(F)F 426, Cl-Cl in chlorine (ClCl) 242
  formed: H-Cl in hydrogen chloride (Cl) 431, C-Cl in FC(F)(F)CC#CCCCCl 357

CCCC#CCC1CC1 + chlorine (ClCl) -> ClCCC#CCC1CC1 + chloromethane (CCl): ΔH -85 kJ/mol
  broken: C-C in CCCC#CCC1CC1 381, Cl-Cl in chlorine (ClCl) 242
  formed: C-Cl in ClCCC#CCC1CC1 358, C-Cl in chloromethane (CCl) 350